# Computed bonds broken and formed (isolated molecules, 298.15 K, bond dissociation enthalpies in kJ/mol, from a machine-learned potential, ±2 kJ/mol)

O=C(C=CC(F)F)CBr + CCl -> C + O=C(C=CC(F)(F)Cl)CBr; broken H-C in O=C(C=CC(F)F)CBr 351, C-Cl in CCl 350; formed H-C in C 438, C-Cl in O=C(C=CC(F)(F)Cl)CBr 285; ΔH 701 - 723 = -22 kJ/mol

O=C(C=CC(F)F)CC1CCC1 + ClCl -> O=C(C=CC(F)(F)Cl)CC1CCC1 + Cl; broken C-H in O=C(C=CC(F)F)CC1CCC1 355, Cl-Cl in ClCl 242; formed C-Cl in O=C(C=CC(F)(F)Cl)CC1CCC1 288, H-Cl in Cl 431; ΔH 597 - 719 = -122 kJ/mol

O=C(C=CC1CCC1)COC(F)(F)F + OO -> O=C(O)C=CC1CCC1 + OCOC(F)(F)F; broken C-C in O=C(C=CC1CCC1)COC(F)(F)F 338, O-O in OO 210; formed C-O in O=C(O)C=CC1CCC1 454, C-O in OCOC(F)(F)F 418; ΔH 548 - 872 = -324 kJ/mol